Reaction energies, calculated (isolated molecules, 298.15 K, ±2 to 5 kJ/mol):

| reaction | type | reaction enthalpy (kJ/mol) | Gibbs energy of reaction (kJ/mol) |
| --- | --- | --- | --- |
| CP(C)c1cc(Cl)c(CCC2(C(=O)O)CCCN2)c(Cl)n1 + Cl = CP(C)c1ccc(CCC2(C(=O)O)CCCN2)c(Cl)n1 + ClCl | reverse of the chlorination of the aromatic ring | 113 | 108 |
| CCC1(C(=O)O)CCCN1 + Cc1ccc(P(C)C)nc1Cl = CP(C)c1ccc(CCC2(C(=O)O)CCCN2)c(Cl)n1 + C | reverse of the exchange of groups with methane | -19 | -4 |
| CP(C)c1nc(Cl)c(CCC2(C(=O)O)CCCN2)cc1Cl + Cl = CP(C)c1ccc(CCC2(C(=O)O)CCCN2)c(Cl)n1 + ClCl | reverse of the chlorination of the aromatic ring | 110 | 106 |
| COC(=O)C1(CCc2ccc(P(C)C)nc2Cl)CCCN1 + O = CP(C)c1ccc(CCC2(C(=O)O)CCCN2)c(Cl)n1 + CO | reverse of the esterification with methanol | 13 | 6 |
| Cc1ccc(C(F)(F)F)o1 + FC(F)F = FC(F)(F)c1ccc(C(F)(F)F)o1 + C | reverse of the exchange of groups with methane | 7 | 17 |
| O=[N+]([O-])c1cc(C(F)(F)F)oc1C(F)(F)F + O = FC(F)(F)c1ccc(C(F)(F)F)o1 + O[N+](=O)[O-] | reverse of the nitration of the aromatic ring with nitric acid | 79 | 74 |
| FC(F)(F)c1cc(Cl)c(C(F)(F)F)o1 + Cl = FC(F)(F)c1ccc(C(F)(F)F)o1 + ClCl | reverse of the chlorination of the aromatic ring | 94 | 93 |
| C#N + C=CC(C)COc1ccccc1 = C=CC(C#N)COc1ccccc1 + C | reverse of the exchange of groups with methane | -32 | -31 |
| CCC(C#N)COc1ccccc1 = C=CC(C#N)COc1ccccc1 + [H][H] | reverse of the hydrogenation of the C=C bond | 133 | 97 |
| C=C + CC(C#N)COc1ccccc1 = C=CC(C#N)COc1ccccc1 + C | reverse of the exchange of groups with methane | -16 | -11 |
| C=CC(C#N)COc1ccccc1[N+](=O)[O-] + O = C=CC(C#N)COc1ccccc1 + O[N+](=O)[O-] | reverse of the nitration of the aromatic ring with nitric acid | 106 | 99 |
| C#C + CCc1ccc([N+](=O)[O-])cc1 = C#CCc1ccc([N+](=O)[O-])cc1 + C | reverse of the exchange of groups with methane | -21 | -21 |
| C#CC + Cc1ccc([N+](=O)[O-])cc1 = C#CCc1ccc([N+](=O)[O-])cc1 + C | reverse of the exchange of groups with methane | 1 | 8 |
| C#CCc1ccc([N+](=O)[O-])cc1[N+](=O)[O-] + O = C#CCc1ccc([N+](=O)[O-])cc1 + O[N+](=O)[O-] | reverse of the nitration of the aromatic ring with nitric acid | 104 | 97 |
| C#CC(Cl)c1ccc([N+](=O)[O-])cc1 + Cl = C#CCc1ccc([N+](=O)[O-])cc1 + ClCl | reverse of the chlorination of a saturated carbon | 107 | 104 |
| O=C(O)COCCO + O = O=CCOCCO + OO | reverse of the oxidation of the C(=O)-H group with hydrogen peroxide | 370 | 366 |
| CN=CCOCCO + O = O=CCOCCO + CN | reverse of the imine formation with methylamine | 23 | 16 |
| O=CC(Cl)OCCO + Cl = O=CCOCCO + ClCl | reverse of the chlorination of a saturated carbon | 130 | 131 |
| O=CCOCC=O + [H][H] = O=CCOCCO | reverse of the loss of hydrogen from the alcohol | -87 | -51 |
| Oc1nc(OCCl)c[nH]1 + Cl = COc1c[nH]c(O)n1 + ClCl | reverse of the chlorination of a saturated carbon | 131 | 127 |
| COc1nc(O)[nH]c1[N+](=O)[O-] + O = COc1c[nH]c(O)n1 + O[N+](=O)[O-] | reverse of the nitration of the aromatic ring with nitric acid | 128 | 120 |
| COc1nc(O)[nH]c1Cl + Cl = COc1c[nH]c(O)n1 + ClCl | reverse of the chlorination of the aromatic ring | 104 | 103 |